# Spider of single atoms of Ca and F, Ca19F20, calculated

Start (Å):
F (2.64, -0.06, -0.01); Ca (1.51, 1.93, -0.07); F (-0.52, 2.35, -0.00); Ca (-2.07, 0.98, -0.01); F (-1.93, -0.94, 0.02); Ca (-0.58, -2.30, -0.02); F (1.54, -1.99, -0.10); Ca (4.31, 1.81, 1.16); F (6.26, 2.57, 1.95); Ca (7.67, 3.25, 0.16); F (8.98, 3.95, -1.63); Ca (1.71, 4.38, 1.12); F (2.64, 6.23, 1.97); Ca (3.12, 7.80, 0.30); F (3.66, 9.14, -1.61); Ca (-1.73, 4.39, 1.08); F (-2.63, 6.18, 1.97); Ca (-3.33, 7.74, 0.19); F (-3.91, 9.04, -1.61); Ca (-4.41, 1.73, 1.17); F (-6.29, 2.49, 1.97); Ca (-7.61, 3.08, 0.08); F (-9.07, 3.70, -1.62); Ca (-4.38, -1.91, 1.17); F (-6.23, -2.60, 1.93); Ca (-7.54, -3.24, 0.12); F (-9.13, -3.83, -1.55); Ca (-1.67, -4.33, 1.20); F (-2.64, -6.27, 2.00); Ca (-3.07, -7.66, 0.14); F (-3.74, -9.04, -1.71); Ca (1.91, -4.38, 1.13); F (2.66, -6.16, 1.87); Ca (3.18, -7.66, 0.10); F (3.86, -9.13, -1.62); Ca (4.42, -1.77, 1.11); F (6.24, -2.60, 1.92); Ca (7.69, -3.16, 0.18); F (9.17, -3.66, -1.65)

Relaxed: Ca19F20
Energy released: 705 kcal/mol, ±2%

Relaxed positions (Å):
F 3.44 0.87 -1.13
Ca 1.28 1.57 -0.99
F -0.57 2.53 -1.80
Ca -1.86 0.88 -2.66
F -2.03 -1.10 -1.62
Ca -0.17 -2.35 -1.80
F 1.80 -2.84 -2.77
Ca 4.18 0.83 1.02
F 6.26 0.58 1.38
Ca 7.74 -0.98 1.62
F 9.71 -0.76 1.83
Ca 0.76 2.40 2.58
F -0.21 3.38 4.21
Ca -2.23 4.05 3.84
F -3.55 5.64 3.21
Ca -1.81 3.40 -0.11
F -3.76 4.44 -0.48
Ca -4.67 5.24 1.43
F -6.29 6.25 0.46
Ca -5.10 2.67 -1.06
F -6.69 3.91 -1.75
Ca -7.67 5.72 -1.11
F -9.23 6.71 -1.87
Ca -2.29 -0.49 0.57
F -3.83 -0.34 2.03
Ca -4.60 1.55 2.65
F -3.63 2.50 4.30
Ca 1.31 -1.48 1.64
F 1.03 -3.38 2.58
Ca 0.88 -4.98 1.17
F 1.18 -7.07 1.03
Ca 2.73 -4.76 -2.07
F 2.82 -6.86 -2.07
Ca 2.95 -7.76 -0.06
F 4.07 -9.36 0.40
Ca 3.14 -1.23 -1.87
F 4.29 -3.17 -1.67
Ca 4.67 -3.42 0.55
F 6.61 -2.76 1.16

Heated to 2200 K, 1.5 ps at each temperature: Ca17F19, CaF and Ca

---

# Spider of single atoms of Cl and Na, Na19Cl19

Start (Å):
Cl 1.52 2.07 0.08
Na -0.55 2.54 0.02
Cl -2.12 0.95 -0.02
Cl -2.22 -0.99 0.05
Cl -0.54 -2.51 0.08
Cl 1.64 -2.07 0.01
Cl 4.60 1.91 1.20
Na 6.56 2.86 2.03
Na 8.06 3.45 0.13
Cl 9.60 4.03 -1.70
Na 1.99 4.72 1.26
Cl 2.75 6.58 2.13
Na 3.34 8.15 0.17
Cl 3.79 9.64 -1.67
Cl -1.93 4.67 1.24
Cl -2.81 6.52 2.01
Cl -3.46 8.05 0.23
Na -4.11 9.65 -1.74
Cl -4.80 1.92 1.15
Na -6.66 2.73 2.01
Na -8.02 3.32 0.19
Na -9.72 3.93 -1.79
Cl -4.67 -1.90 1.26
Na -6.63 -2.79 2.01
Na -8.08 -3.39 0.17
Cl -9.62 -4.04 -1.69
Cl -1.87 -4.67 1.33
Na -2.73 -6.66 2.05
Na -3.23 -8.04 0.16
Na -3.92 -9.60 -1.81
Na 2.06 -4.60 1.22
Cl 2.92 -6.62 2.06
Cl 3.40 -8.01 0.23
Na 4.03 -9.61 -1.83
Cl 4.56 -1.90 1.11
Na 6.63 -2.64 2.07
Na 8.11 -3.25 0.20
Na 9.62 -3.87 -1.73

Relaxed: Na19Cl19
Energy released: 1161 kcal/mol, ±2%

Relaxed positions (Å):
Cl (0.82, 4.80, 1.69); Na (-2.88, 2.50, -0.15); Cl (-3.04, 0.59, -2.05); Cl (-3.25, -2.92, 1.77); Cl (-0.09, -1.81, -1.05); Cl (-1.09, 1.04, 1.26); Cl (2.50, 0.97, -0.86); Na (4.20, 3.18, -0.69); Na (2.49, 1.63, -3.51); Cl (4.16, 3.51, -3.22); Na (1.90, 1.96, 1.65); Cl (4.20, 3.31, 1.91); Na (2.52, 4.24, 3.64); Cl (0.74, 2.41, 4.36); Cl (-3.06, 0.15, 4.42); Cl (-3.65, 1.93, 3.76); Cl (-3.08, 4.55, 1.42); Na (-1.16, 3.42, 2.85); Cl (-1.03, 3.65, -1.81); Na (-1.03, 5.48, 0.06); Na (-0.12, 0.96, -1.30); Na (-1.91, 2.29, -3.80); Cl (0.06, 0.64, -4.13); Na (-2.57, -1.29, -0.11); Na (-1.56, -1.38, -3.31); Cl (-3.07, -3.33, -2.28); Cl (-1.11, -5.80, 0.31); Na (-0.76, -3.86, 2.22); Na (-3.48, -4.71, -0.06); Na (-0.61, -4.41, -1.95); Na (-0.04, -0.05, 3.65); Cl (-0.25, -2.54, 4.48); Cl (2.01, -4.05, 1.60); Na (1.55, -5.99, -0.13); Cl (2.45, -0.46, 2.64); Na (2.24, -2.74, 3.85); Na (2.24, -1.62, 0.27); Na (2.25, -5.66, -3.55)

Heated to 2200 K, 1.5 ps at each temperature: Na17Cl17, Cl2 (chlorine) and Na2

---

# Spring of single atoms of H and N, H12N12

Start (Å):
H 1.26 0.93 0.16
N 0.39 1.55 0.42
H -0.66 1.53 0.64
N -1.33 0.77 0.87
H -1.60 -0.06 1.05
N -1.20 -0.99 1.23
H -0.23 -1.56 1.55
N 0.66 -1.42 1.65
H 1.34 -0.71 1.83
N 1.57 0.41 2.02
H 1.00 1.13 2.40
N 0.14 1.55 2.52
H -0.91 1.32 2.70
N -1.41 0.56 2.94
H -1.50 -0.49 3.02
N -1.00 -1.20 3.40
H -0.05 -1.58 3.55
N 0.92 -1.17 3.71
H 1.38 -0.49 3.86
N 1.47 0.48 4.23
H 0.87 1.13 4.44
N -0.01 1.58 4.61
H -1.09 1.15 4.76
N -1.55 0.38 4.99

Relaxed: H6N4, 3 H2N2 and N2 (nitrogen)
Energy released: 1483 kcal/mol, ±2%

Relaxed positions (Å):
H (0.31, 0.25, 0.44); N (-0.14, 0.59, 1.28); H (-0.33, 1.58, 1.14); N (-1.43, -0.05, 1.45); H (-1.84, -0.24, 0.55); N (-1.28, -1.33, 2.06); H (-0.52, -1.83, 1.60); N (1.83, -1.88, 1.18); H (2.13, -0.90, 1.36); N (2.73, 0.32, 3.03); H (1.76, 0.54, 3.33); N (-0.48, 3.03, 3.96); H (-2.94, 0.74, 2.95); N (-3.25, 0.88, 3.93); H (-1.76, -0.98, 3.93); N (-0.93, -1.22, 3.42); H (-0.27, -0.45, 3.54); N (2.27, -2.63, 2.07); H (2.83, -2.08, 2.76); N (3.52, 1.24, 3.27); H (3.05, 2.04, 3.73); N (0.46, 2.49, 4.09); H (-3.59, 2.63, 3.30); N (-3.64, 2.04, 4.15)

---

# Star of single atoms of H, H20

Start (Å):
H -0.23 2.77 -0.04
H -0.72 1.81 0.03
H -0.99 0.76 -0.05
H -1.41 -0.31 -0.04
H -1.76 -1.41 0.10
H -2.07 -2.45 0.01
H -1.07 -2.17 0.01
H -0.05 -1.58 -0.01
H 0.84 -0.93 -0.01
H 1.61 -0.17 0.04
H 2.56 0.47 -0.06
H 3.44 0.98 0.04
H 1.55 1.12 -0.00
H 0.54 1.28 -0.03
H -1.77 1.13 0.01
H -2.70 1.18 -0.03
H -2.51 0.39 -0.05
H 0.98 -2.14 0.09
H 1.86 -2.76 -0.01
H 1.58 -1.36 0.03

Relaxed: 10 H2
Energy released: 418 kcal/mol, ±2%

Relaxed positions (Å):
H -0.09 5.11 0.16
H -0.65 4.62 0.09
H -1.54 1.84 0.09
H -3.05 -0.78 0.11
H -3.21 -1.50 0.06
H -2.44 -4.56 -0.10
H -1.85 -4.11 -0.08
H -0.30 -1.37 -0.15
H 0.44 -1.34 -0.14
H 3.30 -1.16 0.03
H 5.44 0.59 -0.26
H 5.74 1.22 -0.02
H 2.28 1.90 -0.04
H 1.70 2.37 -0.05
H -2.27 2.00 0.05
H -5.26 1.68 -0.03
H -5.17 0.95 -0.04
H 1.42 -4.33 0.04
H 2.03 -4.64 0.34
H 3.14 -1.88 -0.04